Computed addition of hydrogen cyanide to the carbonyl group with C#N by substituent (gas phase, 298.15 K, from a machine-learned potential, ±0.03 eV):

substituent: molecule | product | reaction enthalpy (eV)
- phenyl: O=C(O)CCC(=O)Cc1ccccc1 | N#CC(O)(CCC(=O)O)Cc1ccccc1 | -0.512
- carboxymethyl: O=C(O)CCC(=O)CCC(=O)O | N#CC(O)(CCC(=O)O)CCC(=O)O | -0.436
- oxiranyl: O=C(O)CCC(=O)CC1CO1 | N#CC(O)(CCC(=O)O)CC1CO1 | -0.527
- H: CC(=O)CCC(=O)O | CC(O)(C#N)CCC(=O)O | -0.482
- benzyl: O=C(O)CCC(=O)CCc1ccccc1 | N#CC(O)(CCC(=O)O)CCc1ccccc1 | -0.413